Calculated forces (±0.2 kcal/mol/Å), one bond to hydrogen stretched or pressed. Atoms in the order of the SMILES, hydrogens last

molecule	bond	relaxed length (Å)	length (Å)	force on H, away from its neighbour (kcal/mol/Å)	energy above the relaxed shape (kcal/mol)
CC(=O)CCCC[N+](=O)[O-]	C4–H14	1.095	1.313	-88.4	11.9
CC(=O)[C@H]1N[C@@H]1C(C)=O	C8–H16	1.085	0.954	151.8	8.7